# Calculated tautomeric equilibria (isolated molecules, 298.15 K, from a machine-learned potential, ±2 kJ/mol)

tautomer A	tautomer B	ΔH (A to B) (kJ/mol)	ΔG (A to B) (kJ/mol)
CS(=O)(=O)c1ccc(=O)[nH]c1	CS(=O)(=O)c1ccc(O)nc1	0.2	0.8